**Bond dissociation enthalpies of Fc1nc(Cc2ccccc2)co1, computed (isolated molecules, 298.15 K, ±2 kJ/mol)**

bond: radicals formed; bond dissociation enthalpy (kJ/mol)
- C-H: Fc1nc([CH]c2ccccc2)co1 + [H]; 342.5
- C-C: [CH2]c1coc(F)n1 + [c]1ccccc1; 384.3
- C-C: Fc1n[c]co1 + [CH2]c1ccccc1; 419.7
- C-H: Fc1nc(Cc2c[c]ccc2)co1 + [H]; 471.7
- C-H: Fc1nc(Cc2[c]cccc2)co1 + [H]; 472.3
- C-H: Fc1nc(Cc2cc[c]cc2)co1 + [H]; 472.8
- C-H: Fc1nc(Cc2ccccc2)[c]o1 + [H]; 514.2
- C-F: [F] + [c]1nc(Cc2ccccc2)co1; 549.2